# Geometry, computed (gas phase, Å, at the energy minimum)

## O=S(=O)(CB(O)O)[C@H]1CCC[C@H]1S(=O)(=O)c1cnsc1, C9H14BNO6S3

Rotational constants (GHz): 0.383, 0.237, 0.176

34
O=S(=O)(CB(O)O)[C@H]1CCC[C@H]1S(=O)(=O)c1cnsc1
O 0.484 -0.555 1.932
S -0.651 -0.765 1.058
O -1.860 -0.037 1.302
C -1.003 -2.494 1.064
B 0.277 -3.431 0.929
O 1.492 -3.088 1.410
O 0.093 -4.621 0.302
C -0.088 -0.489 -0.613
C -1.184 -0.528 -1.682
C -0.555 0.191 -2.898
C 0.829 0.685 -2.438
C 0.742 0.771 -0.903
S 0.061 2.391 -0.495
O -1.335 2.409 -0.819
O 0.963 3.325 -1.104
C 0.239 2.569 1.228
C 1.475 2.768 1.896
N 1.399 2.907 3.201
S -0.181 2.813 3.661
C -0.809 2.578 2.111
H -1.764 -2.688 0.310
H -1.467 -2.643 2.043
H 1.481 -2.210 1.818
H 0.895 -5.150 0.300
H 0.615 -1.315 -0.767
H -1.476 -1.552 -1.907
H -2.056 0.012 -1.322
H -1.179 1.032 -3.189
H -0.463 -0.471 -3.756
H 1.124 1.632 -2.881
H 1.598 -0.050 -2.676
H 1.717 0.749 -0.417
H 2.439 2.823 1.411
H -1.852 2.434 1.891

## O=S(=O)(CB(O)O)[C@H]1CCC[C@@H]1S(=O)(=O)c1cnsc1, C9H14BNO6S3

Rotational constants (GHz): 0.329, 0.280, 0.198

34
O=S(=O)(CB(O)O)[C@H]1CCC[C@@H]1S(=O)(=O)c1cnsc1
O -0.070 1.085 -1.897
S 1.058 1.026 -0.996
O 1.650 2.256 -0.556
C 2.273 -0.002 -1.747
B 1.711 -1.409 -2.239
O 2.564 -2.461 -2.147
O 0.465 -1.582 -2.730
C 0.554 0.109 0.450
C 1.717 -0.179 1.415
C 1.075 -0.089 2.798
C 0.126 1.098 2.659
C -0.472 0.947 1.248
S -2.058 0.120 1.366
O -1.826 -1.231 1.794
O -2.925 0.986 2.107
C -2.615 0.063 -0.286
C -2.410 -1.020 -1.176
N -2.840 -0.833 -2.407
S -3.512 0.664 -2.523
C -3.247 1.106 -0.916
H 3.117 -0.096 -1.065
H 2.601 0.589 -2.607
H 2.175 -3.268 -2.496
H -0.060 -0.770 -2.741
H 0.106 -0.816 0.081
H 2.183 -1.141 1.210
H 2.471 0.604 1.311
H 0.508 -0.994 3.010
H 1.811 0.053 3.586
H 0.684 2.034 2.685
H -0.644 1.144 3.426
H -0.687 1.910 0.785
H -1.945 -1.958 -0.910
H -3.539 2.054 -0.495

## O=S(=O)(CC#CO[C@H]1CCN[C@H]2OCC[C@@H]21)c1ccnnn1, C13H16N4O4S

Rotational constants (GHz): 0.445, 0.196, 0.171

38
O=S(=O)(CC#CO[C@H]1CCN[C@H]2OCC[C@@H]21)c1ccnnn1
O 2.615 -1.324 -4.119
S 1.364 -1.501 -3.453
O 0.473 -2.551 -3.838
C 0.506 0.069 -3.449
C -0.593 0.091 -2.506
C -1.443 0.082 -1.652
O -2.369 0.104 -0.748
C -1.874 0.270 0.624
C -1.180 -0.999 1.095
C -0.573 -0.830 2.503
N 0.256 0.360 2.685
C -0.495 1.495 2.233
O 0.239 2.691 2.318
C -0.326 3.622 1.380
C -1.371 2.857 0.543
C -0.923 1.426 0.770
C 1.696 -1.771 -1.712
C 1.579 -3.038 -1.177
C 1.915 -3.115 0.161
N 2.269 -2.037 0.870
N 2.327 -0.854 0.286
N 2.068 -0.709 -1.005
H 1.263 0.819 -3.226
H 0.185 0.179 -4.486
H -2.792 0.451 1.183
H -1.883 -1.833 1.089
H -0.386 -1.227 0.379
H -1.384 -0.782 3.234
H 0.026 -1.705 2.746
H 1.109 0.285 2.139
H -1.396 1.554 2.867
H 0.488 3.999 0.763
H -0.769 4.455 1.925
H -1.366 3.160 -0.502
H -2.375 3.008 0.940
H -0.018 1.222 0.189
H 1.244 -3.878 -1.765
H 1.893 -4.043 0.714

## O=S(=O)(CC#CO[C@H]1CCN[C@@H]2OCC[C@H]12)c1ccnnn1, C13H16N4O4S

Rotational constants (GHz): 0.454, 0.211, 0.170

38
O=S(=O)(CC#CO[C@H]1CCN[C@@H]2OCC[C@H]12)c1ccnnn1
O -0.116 -2.298 4.816
S 0.178 -1.259 3.880
O 1.348 -0.449 4.029
C -1.274 -0.224 3.728
C -1.159 0.697 2.615
C -0.967 1.396 1.653
O -0.771 2.171 0.633
C -1.179 1.597 -0.658
C -0.947 2.705 -1.662
C 0.540 2.922 -1.886
N 1.126 1.667 -2.353
C 1.091 0.631 -1.338
O 1.528 -0.587 -1.884
C 0.449 -1.098 -2.687
C -0.848 -0.506 -2.107
C -0.355 0.355 -0.936
C 0.290 -1.985 2.247
C 1.492 -2.019 1.573
C 1.429 -2.651 0.344
N 0.289 -3.163 -0.133
N -0.828 -3.061 0.566
N -0.841 -2.485 1.757
H -2.115 -0.907 3.623
H -1.334 0.277 4.695
H -2.238 1.347 -0.568
H -1.425 3.615 -1.300
H -1.414 2.426 -2.606
H 0.694 3.679 -2.652
H 1.001 3.286 -0.959
H 2.085 1.803 -2.645
H 1.741 0.847 -0.481
H 0.486 -2.182 -2.610
H 0.594 -0.796 -3.722
H -1.356 0.100 -2.855
H -1.530 -1.281 -1.765
H -0.340 -0.252 -0.030
H 2.387 -1.573 1.980
H 2.286 -2.745 -0.304